Geometry and vibrations, computed (gas phase, Å, at the energy minimum)

**CN(C)[C@@H]1CC[C@@H]2CCCC[C@@H]21, C11H21N**

Frequencies (harmonic, cm-1): 86, 111, 143, 156, 188, 245, 261, 276, 314, 332, 353, 367, 412, 463, 480, 523, 596, 608, 654, 786, 816, 841, 848, 872, 910, 920, 933, 963, 995, 1022, 1041, 1062, 1064, 1068, 1083, 1107, 1111, 1121, 1138, 1165, 1182, 1204, 1225, 1246, 1255, 1277, 1283, 1290, 1308, 1312, 1318, 1339, 1352, 1361, 1370, 1377, 1387, 1394, 1403, 1412, 1441, 1471, 1487, 1489, 1492, 1495, 1499, 1502, 1506, 1510, 1518, 1522, 2874, 2927, 2935, 3010, 3012, 3022, 3026, 3033, 3040, 3051, 3061, 3063, 3072, 3077, 3081, 3084, 3087, 3092, 3113, 3131, 3136
Zero-point energy: 811.0 kJ/mol
Entropy at 298.15 K (vibrations below 60 cm^-1 counted as 60): 432.9 J/(mol K)
Rotational constants (GHz): 1.731, 0.654, 0.548

33
C11H21N
C -2.103 -1.770 1.183
N -0.826 -1.989 0.526
C -0.823 -3.313 -0.074
C -0.585 -0.965 -0.481
C 0.743 -1.155 -1.235
C 1.184 0.260 -1.665
C 0.101 1.214 -1.131
C 0.580 2.626 -0.808
C 1.450 2.683 0.444
C 0.747 2.018 1.621
C 0.419 0.564 1.297
C -0.486 0.463 0.071
H -2.109 -0.810 1.694
H -2.944 -1.788 0.471
H -2.266 -2.552 1.924
H -1.581 -3.410 -0.868
H 0.151 -3.535 -0.501
H -1.036 -4.056 0.693
H -1.410 -0.975 -1.220
H 0.631 -1.826 -2.084
H 1.470 -1.605 -0.558
H 1.288 0.351 -2.745
H 2.155 0.503 -1.233
H -0.685 1.283 -1.890
H 1.117 3.037 -1.666
H -0.294 3.266 -0.651
H 2.400 2.172 0.265
H 1.693 3.721 0.676
H -0.177 2.560 1.845
H 1.371 2.071 2.515
H -0.053 0.071 2.147
H 1.350 0.021 1.115
H -1.470 0.868 0.323

**CN(C)[C@@H]1CC[C@@H]2CCCC[C@H]21, C11H21N**

Frequencies (harmonic, cm-1): 49, 74, 118, 150, 184, 238, 256, 269, 291, 319, 358, 388, 415, 456, 470, 512, 544, 573, 598, 768, 809, 852, 858, 885, 897, 926, 949, 958, 988, 1010, 1050, 1071, 1072, 1078, 1089, 1109, 1118, 1136, 1143, 1174, 1185, 1197, 1217, 1231, 1255, 1273, 1289, 1293, 1309, 1315, 1326, 1330, 1345, 1350, 1374, 1374, 1384, 1397, 1407, 1429, 1443, 1472, 1487, 1490, 1491, 1492, 1495, 1505, 1506, 1509, 1516, 1523, 2946, 2951, 2977, 2986, 3008, 3011, 3014, 3018, 3021, 3036, 3059, 3064, 3066, 3072, 3075, 3079, 3079, 3088, 3108, 3114, 3128
Zero-point energy: 809.3 kJ/mol
Entropy at 298.15 K (vibrations below 60 cm^-1 counted as 60): 444.0 J/(mol K)
Rotational constants (GHz): 1.639, 0.640, 0.522

33
C11H21N
C 0.850 2.497 1.011
N 0.918 2.044 -0.364
C 0.740 3.160 -1.274
C 0.017 0.947 -0.695
C -1.514 1.213 -0.606
C -2.147 -0.136 -0.187
C -1.003 -1.147 -0.276
C -1.104 -2.417 0.547
C 0.201 -3.209 0.440
C 1.420 -2.367 0.817
C 1.503 -1.079 -0.005
C 0.204 -0.314 0.136
H 1.101 1.687 1.692
H -0.133 2.901 1.298
H 1.585 3.289 1.151
H 0.808 2.806 -2.302
H 1.528 3.894 -1.110
H -0.228 3.668 -1.149
H 0.254 0.682 -1.731
H -1.726 1.988 0.131
H -1.906 1.567 -1.559
H -2.495 -0.086 0.847
H -3.003 -0.411 -0.803
H -0.862 -1.430 -1.328
H -1.286 -2.148 1.594
H -1.948 -3.029 0.223
H 0.153 -4.099 1.071
H 0.316 -3.560 -0.590
H 2.330 -2.955 0.695
H 1.355 -2.103 1.877
H 2.350 -0.469 0.312
H 1.663 -1.323 -1.061
H 0.060 -0.063 1.196

**CN(C)[C@@H]1CC[C@H]2CCCC[C@@H]21, C11H21N**

Frequencies (harmonic, cm-1): 65, 104, 118, 178, 212, 251, 261, 295, 306, 321, 331, 381, 419, 442, 467, 515, 536, 584, 713, 742, 806, 844, 855, 882, 890, 919, 928, 959, 984, 1005, 1035, 1065, 1069, 1072, 1088, 1110, 1117, 1134, 1140, 1172, 1187, 1194, 1221, 1231, 1241, 1272, 1282, 1305, 1306, 1313, 1325, 1329, 1344, 1348, 1373, 1376, 1385, 1404, 1405, 1423, 1441, 1472, 1486, 1488, 1491, 1492, 1494, 1503, 1506, 1510, 1515, 1525, 2942, 2951, 2961, 3005, 3012, 3015, 3019, 3031, 3043, 3050, 3059, 3065, 3068, 3072, 3074, 3078, 3087, 3088, 3106, 3117, 3147
Zero-point energy: 810.4 kJ/mol
Entropy at 298.15 K (vibrations below 60 cm^-1 counted as 60): 436.4 J/(mol K)
Rotational constants (GHz): 1.579, 0.684, 0.564

33
C11H21N
C -1.633 0.070 1.815
N -0.233 0.331 2.088
C -0.117 1.222 3.228
C 0.560 0.829 0.961
C 0.011 2.104 0.246
C -0.107 1.757 -1.252
C -0.240 0.239 -1.272
C 0.052 -0.488 -2.572
C 0.035 -1.999 -2.330
C 1.005 -2.414 -1.223
C 0.738 -1.669 0.088
C 0.753 -0.177 -0.189
H -2.079 -0.381 2.701
H -2.214 0.973 1.575
H -1.742 -0.632 0.993
H 0.933 1.361 3.481
H -0.622 0.779 4.086
H -0.563 2.213 3.049
H 1.536 1.046 1.397
H 0.651 2.968 0.415
H -0.970 2.359 0.649
H -0.938 2.271 -1.736
H 0.807 2.039 -1.780
H -1.253 -0.030 -0.952
H -0.669 -0.217 -3.346
H 1.041 -0.186 -2.934
H -0.979 -2.298 -2.045
H 0.272 -2.532 -3.251
H 2.027 -2.199 -1.549
H 0.946 -3.491 -1.063
H -0.231 -1.973 0.490
H 1.483 -1.931 0.840
H 1.742 0.056 -0.609

**CN(C)[C@@H]1CC[C@@H]2CCCC[C@@H]2C1, C12H23N**

Frequencies (harmonic, cm-1): 31, 72, 119, 160, 200, 230, 244, 272, 306, 324, 355, 374, 378, 414, 446, 461, 486, 506, 541, 586, 642, 761, 776, 820, 863, 874, 890, 904, 923, 959, 985, 1005, 1012, 1034, 1053, 1064, 1071, 1087, 1106, 1113, 1123, 1131, 1148, 1161, 1175, 1191, 1206, 1243, 1254, 1264, 1283, 1295, 1302, 1310, 1322, 1351, 1357, 1365, 1370, 1375, 1381, 1388, 1392, 1393, 1404, 1419, 1441, 1472, 1484, 1489, 1490, 1494, 1496, 1501, 1503, 1507, 1513, 1518, 1522, 2888, 2928, 2936, 2999, 3007, 3013, 3017, 3021, 3022, 3031, 3035, 3050, 3060, 3061, 3072, 3077, 3079, 3084, 3088, 3091, 3116, 3147, 3151
Zero-point energy: 887.9 kJ/mol
Entropy at 298.15 K (vibrations below 60 cm^-1 counted as 60): 455.0 J/(mol K)
Rotational constants (GHz): 1.527, 0.487, 0.436

36
C12H23N
C -2.829 0.369 -1.537
N -2.340 -0.730 -0.716
C -3.129 -1.906 -1.054
C -0.906 -0.963 -0.938
C -0.345 -2.003 0.048
C 0.133 -1.347 1.336
C 1.314 -0.388 1.093
C 1.235 0.784 2.074
C 2.266 1.870 1.800
C 2.104 2.386 0.376
C 2.283 1.241 -0.613
C 1.323 0.074 -0.376
C -0.114 0.351 -0.810
H -3.900 0.481 -1.377
H -2.349 1.305 -1.268
H -2.661 0.187 -2.611
H -4.183 -1.685 -0.891
H -2.869 -2.754 -0.429
H -2.997 -2.199 -2.108
H -0.765 -1.347 -1.965
H -1.094 -2.759 0.273
H 0.484 -2.532 -0.426
H 0.407 -2.102 2.073
H -0.704 -0.787 1.760
H 2.255 -0.918 1.279
H 0.237 1.229 2.011
H 1.334 0.399 3.091
H 2.157 2.682 2.520
H 3.275 1.465 1.924
H 2.829 3.174 0.166
H 1.111 2.831 0.263
H 2.173 1.596 -1.640
H 3.308 0.869 -0.517
H 1.690 -0.756 -0.988
H -0.605 0.983 -0.066
H -0.129 0.898 -1.754

**CN(C)[C@@H]1CC[C@@H]2CCCC[C@H]2C1, C12H23N**

Frequencies (harmonic, cm-1): 51, 72, 95, 169, 207, 233, 239, 284, 316, 326, 346, 378, 394, 418, 440, 472, 485, 500, 528, 551, 682, 767, 818, 827, 852, 862, 886, 904, 922, 954, 983, 999, 1005, 1045, 1054, 1068, 1074, 1076, 1099, 1113, 1119, 1138, 1147, 1170, 1176, 1192, 1195, 1237, 1255, 1268, 1285, 1291, 1307, 1310, 1327, 1343, 1360, 1365, 1375, 1378, 1380, 1387, 1391, 1392, 1405, 1410, 1440, 1473, 1482, 1486, 1489, 1491, 1494, 1499, 1500, 1506, 1514, 1515, 1533, 2892, 2928, 2935, 2959, 2998, 3006, 3010, 3016, 3019, 3024, 3026, 3035, 3056, 3060, 3071, 3072, 3076, 3077, 3086, 3089, 3096, 3131, 3135
Zero-point energy: 887.1 kJ/mol
Entropy at 298.15 K (vibrations below 60 cm^-1 counted as 60): 455.3 J/(mol K)
Rotational constants (GHz): 1.463, 0.519, 0.451

36
C12H23N
C -0.745 2.475 -1.798
N 0.452 1.749 -1.407
C 1.601 2.322 -2.089
C 0.634 1.758 0.049
C 1.878 0.968 0.463
C 1.743 -0.508 0.105
C 0.513 -1.126 0.762
C 0.339 -2.596 0.398
C -0.881 -3.200 1.085
C -2.141 -2.406 0.759
C -1.967 -0.932 1.112
C -0.750 -0.331 0.417
C -0.565 1.140 0.770
H -1.640 1.955 -1.466
H -0.767 3.500 -1.392
H -0.783 2.539 -2.884
H 1.382 2.398 -3.152
H 2.475 1.687 -1.976
H 1.851 3.329 -1.716
H 0.751 2.803 0.390
H 2.782 1.395 0.032
H 1.980 1.068 1.547
H 2.638 -1.052 0.417
H 1.659 -0.615 -0.980
H 0.646 -1.062 1.852
H 1.241 -3.153 0.661
H 0.222 -2.676 -0.688
H -0.722 -3.189 2.168
H -1.004 -4.244 0.794
H -3.001 -2.823 1.285
H -2.351 -2.492 -0.312
H -2.863 -0.368 0.842
H -1.843 -0.830 2.196
H -0.898 -0.406 -0.667
H -1.481 1.697 0.572
H -0.383 1.228 1.846

**CN(C)[C@@H]1CC[C@H]2CCCC[C@@H]2C1, C12H23N**

Frequencies (harmonic, cm-1): 65, 71, 132, 157, 185, 237, 252, 259, 277, 307, 340, 342, 351, 409, 434, 438, 474, 497, 520, 533, 607, 769, 812, 852, 853, 870, 878, 906, 932, 945, 989, 1004, 1020, 1057, 1062, 1072, 1076, 1081, 1102, 1116, 1123, 1146, 1147, 1169, 1179, 1189, 1211, 1231, 1264, 1270, 1285, 1295, 1307, 1314, 1324, 1340, 1342, 1364, 1370, 1378, 1382, 1386, 1389, 1400, 1404, 1418, 1444, 1472, 1483, 1487, 1489, 1491, 1493, 1496, 1501, 1506, 1508, 1513, 1525, 2946, 2954, 2964, 2976, 3003, 3006, 3007, 3011, 3015, 3016, 3021, 3029, 3058, 3059, 3064, 3065, 3067, 3073, 3076, 3078, 3089, 3115, 3129
Zero-point energy: 886.1 kJ/mol
Entropy at 298.15 K (vibrations below 60 cm^-1 counted as 60): 458.5 J/(mol K)
Rotational constants (GHz): 1.667, 0.444, 0.388

36
C12H23N
C -2.575 -1.452 -1.985
N -1.246 -1.161 -2.494
C -1.331 -0.197 -3.574
C -0.281 -0.759 -1.466
C 0.135 -1.944 -0.602
C 1.240 -1.544 0.370
C 0.823 -0.373 1.252
C 1.923 0.032 2.226
C 1.494 1.203 3.103
C 1.062 2.392 2.251
C -0.036 1.990 1.273
C 0.389 0.818 0.395
C -0.715 0.409 -0.575
H -2.522 -2.170 -1.170
H -3.108 -0.559 -1.627
H -3.168 -1.896 -2.784
H -1.959 -0.602 -4.367
H -0.338 -0.015 -3.983
H -1.763 0.768 -3.267
H 0.610 -0.439 -2.019
H -0.725 -2.302 -0.029
H 0.455 -2.760 -1.250
H 1.520 -2.396 0.994
H 2.135 -1.259 -0.193
H -0.053 -0.685 1.839
H 2.813 0.315 1.654
H 2.204 -0.825 2.843
H 2.303 1.490 3.776
H 0.654 0.890 3.731
H 0.723 3.212 2.886
H 1.925 2.762 1.689
H -0.931 1.699 1.833
H -0.319 2.838 0.644
H 1.263 1.133 -0.193
H -1.005 1.270 -1.184
H -1.597 0.117 0.005